# Electron affinities of radicals (computed, isolated molecules, 298.15 K, ±2 kJ/mol)

radical	anion	electron affinity (kJ/mol)
Nc1ccc(C(Br)C[CH]C(=O)O)cc1	Nc1ccc(C(Br)C[CH-]C(=O)O)cc1	203.9
Nc1ccc(C(Br)CCC([O])=O)cc1	Nc1ccc(C(Br)CCC(=O)[O-])cc1	356.4
Nc1ccc(C(Br)C[O])cc1	Nc1ccc(C(Br)C[O-])cc1	237.5